Conformers (calculated, gas phase, atoms numbered as in the SMILES, hydrogens last, from a machine-learned potential, ±0.004 eV):

NC(=O)/C=C(\c1ccccc1)C1CC1:

conformer	shape	energy above the lowest (eV)
1	H15-N1-C2-O3 -167°; N1-C2-C4-C5 -42°; C4-C5-C6-C7 131°; C4-C5-C12-C13 -15°	0.000
2	H15-N1-C2-O3 -10°; N1-C2-C4-C5 -33°; C4-C5-C6-C7 -67°; C4-C5-C12-C13 89°	0.029
3	H15-N1-C2-O3 7°; N1-C2-C4-C5 173°; C4-C5-C6-C7 119°; C4-C5-C12-C13 20°	0.117
4	H15-N1-C2-O3 11°; N1-C2-C4-C5 166°; C4-C5-C6-C7 -103°; C4-C5-C12-C13 -89°	0.119

N/C=C(\C=O)C1CC1:

conformer	shape	energy above the lowest (eV)
1	H9-N1-C2-C3 0°; C2-C3-C4-O5 -1°; C2-C3-C6-C7 -114°; hydrogen bond N1-H···O5 1.92 Å	0.000
2	H9-N1-C2-C3 -160°; C2-C3-C4-O5 178°; C2-C3-C6-C7 30°	0.280
3	H9-N1-C2-C3 -159°; C2-C3-C4-O5 -179°; C2-C3-C6-C7 36°	0.326

N/C=C(\CCl)C1CC1:

conformer	shape	energy above the lowest (eV)
1	H9-N1-C2-C3 -34°; C2-C3-C4-Cl5 75°; C2-C3-C6-C7 104°	0.000
2	H9-N1-C2-C3 -11°; C2-C3-C4-Cl5 -80°; C2-C3-C6-C7 101°	0.044

N/C=C(\CO)C1CC1:

conformer	shape	energy above the lowest (eV)
1	H9-N1-C2-C3 -159°; C2-C3-C4-O5 53°; C3-C4-O5-H14 52°; C2-C3-C6-C7 -105°; hydrogen bond N1-H···O5 2.18 Å	0.000
2	H9-N1-C2-C3 31°; C2-C3-C4-O5 -53°; C3-C4-O5-H14 178°; C2-C3-C6-C7 -31°; hydrogen bond N1-H···O5 2.14 Å	0.044
3	H9-N1-C2-C3 -160°; C2-C3-C4-O5 57°; C3-C4-O5-H14 -179°; C2-C3-C6-C7 -105°; hydrogen bond N1-H···O5 2.18 Å	0.047
4	H9-N1-C2-C3 -151°; C2-C3-C4-O5 -101°; C3-C4-O5-H14 49°; C2-C3-C6-C7 -102°	0.055